# Geometry, computed (isolated molecules, Å, at the energy minimum)

22
C8H11NOS
H 1.0642 -4.3871 -0.3139
H -1.7266 0.1058 1.4096
H -1.3940 2.5197 1.1736
C -0.2933 -3.0919 -1.4628
H 1.6716 0.8458 -1.0737
C -0.1794 0.4143 -0.0457
C 1.1358 1.1851 -0.1829
C -0.0388 -1.0350 -0.3959
H -0.0950 0.0562 2.0678
H -0.8838 0.8452 -0.7614
O 0.0242 3.1297 -1.0292
C -0.6657 -1.7199 -1.3994
C 0.9116 2.6674 -0.3506
H -1.0446 2.0985 2.7081
H -0.6813 -3.7930 -2.1849
C 0.6145 -3.4274 -0.5019
H -1.3676 -1.2491 -2.0720
S 1.0162 -2.0822 0.4803
H 1.6381 3.3317 0.1443
H 1.7841 1.0068 0.6765
N -0.7471 1.9939 1.7482
C -0.7433 0.5853 1.3660
SMILES: NC[C@@H](CC=O)c1cccs1

31
C13H15NO2
C 0.1734 0.6530 -0.5683
H -0.7421 2.5399 -4.9145
H -0.2555 -3.0981 3.5698
C 0.6902 1.6323 -1.3917
N -0.1972 3.2884 -4.5306
H -0.0525 -0.0282 3.6350
H 1.5869 0.0946 2.9872
H -0.9012 -3.2650 1.9359
H -2.0646 1.9368 -3.3715
O 1.3810 3.8115 -3.0013
H -2.9254 0.1865 -1.8780
C 0.4544 -1.5902 2.2119
H 2.0909 -2.9274 2.6606
H 1.2022 -1.1458 4.1876
C 1.6997 -2.3829 1.8008
H 1.6746 2.0554 -1.2602
O 0.8149 0.0837 0.4904
C 0.8206 -0.6015 3.3234
H 2.4779 -1.7174 1.4314
H 1.4597 -3.1014 1.0171
C -1.1048 0.1046 -0.7139
C 0.4314 3.1237 -3.3272
C -0.6262 -2.5455 2.7069
C -1.4246 1.5465 -2.5928
H -1.5214 -2.0030 3.0109
C -1.9235 0.5693 -1.7452
C -0.1306 2.0711 -2.4276
C -0.0566 -0.8342 1.0274
H 0.2669 3.8996 -5.1786
C -1.2272 -0.8634 0.3432
H -2.0712 -1.4928 0.5618
SMILES: CC(C)(C)c1cc2ccc(C(N)=O)cc2o1

21
C7H11BO2
O 0.2638 3.2847 -0.6133
C -0.4882 -3.0168 1.2018
O 1.1336 2.9973 -2.7653
H -1.0887 -3.4099 0.3797
H 0.3638 4.2043 -0.8676
C -0.5722 0.3915 -0.5429
H 0.5251 -3.3986 1.0666
C -0.9350 -0.7945 2.2174
C 0.7848 0.3991 0.0307
H 1.3956 2.3441 -3.4134
H -1.4544 0.8974 -0.1947
C 0.0319 -0.8938 -0.0623
H -0.8842 -3.4048 2.1373
H -0.9329 0.2870 2.1954
H 0.9158 0.2463 -2.1699
C -0.4922 -1.5181 1.1855
C 0.5745 0.9048 -1.3698
H 0.3576 -1.6013 -0.8227
H -1.3104 -1.2750 3.1096
B 0.6665 2.4435 -1.6057
H 1.1450 0.9128 0.9036
SMILES: C=C(C)[C@@H]1[C@H]2[C@H](B(O)O)[C@@H]12

30
C13H14O2S
C 2.4342 1.5440 1.3624
C -3.7395 -1.4142 0.0957
C -1.7049 -1.8694 -1.7309
H -3.2214 -2.6791 -2.9952
S 3.4030 2.4304 0.0538
H -0.9936 1.2995 0.9965
H -2.2373 -0.5893 1.3758
C -3.0077 -2.2230 -2.0389
C 1.7608 -0.8259 1.1113
H 3.0000 2.2455 -2.2442
O -0.0947 -0.9825 -0.2998
C -1.4116 -1.2837 -0.4979
H -4.5263 -1.2290 0.8135
H 2.8821 1.9844 2.2579
C 0.3104 -0.4859 0.9865
C 0.9942 1.8963 1.2684
H 3.7510 -0.2256 1.3765
H -5.0524 -2.2749 -1.3661
H 0.7518 2.9499 1.3126
C 2.7172 0.0850 1.2896
H -0.2473 -1.0376 1.7502
O 3.0782 3.8686 0.2045
H 2.0088 -1.8772 1.0465
H 1.4717 2.2111 -1.3199
C -4.0366 -1.9987 -1.1254
C 2.4919 1.8390 -1.3739
C -2.4321 -1.0507 0.4200
C 0.0372 0.9838 1.0924
H -0.8953 -2.0416 -2.4253
H 2.5084 0.7507 -1.3965
SMILES: C[S@@](=O)[C@H]1C=C[C@@H](Oc2ccccc2)C=C1

30
C13H14O2S
H 0.4799 -1.7732 2.1310
H -1.5622 -2.0984 -2.0262
H 2.0970 -3.0951 -1.4531
C -0.8249 2.2774 0.4741
C -1.2661 3.5979 0.5646
C 1.1324 -2.6803 -1.1473
H -1.6882 -3.0388 -0.4978
C 0.2790 1.8745 1.2207
H -0.9294 -0.2769 0.5806
H 0.9973 4.7973 2.7686
C 0.9556 -1.3198 -1.7197
O 0.8045 0.6149 1.2256
S -0.0035 -3.8994 -1.9572
C 0.9868 -2.7409 0.3333
H 1.7867 2.4525 2.6158
H -1.3422 1.5952 -0.1825
H -0.9706 5.5320 1.4438
H -2.3329 -3.7095 -2.0208
C 0.9330 2.7906 2.0466
H -2.1211 3.9036 -0.0219
C -1.5584 -3.0892 -1.5774
H 0.4164 0.6891 -1.4535
O 0.2074 -3.7528 -3.4162
C 0.4836 4.0976 2.1248
C 0.5557 -1.7058 1.0540
C -0.6215 4.5119 1.3826
H 1.1846 -1.2003 -2.7697
C 0.5157 -0.2876 -0.9982
C 0.1535 -0.3973 0.4526
H 1.2519 -3.6691 0.8229
SMILES: C[S@@](=O)[C@H]1C=C[C@H](Oc2ccccc2)C=C1

21
C7H10BNO2
H -1.0139 -1.1678 0.1132
H -0.6163 0.9987 -1.9791
H 1.4774 0.4057 -0.6426
C 0.1041 -1.6252 -1.5664
N 0.5581 -2.4033 -2.2934
H -2.3265 2.2008 -0.7733
H -2.0164 -0.0676 -1.9292
C -0.3924 -0.6336 -0.6115
C -1.9006 1.3269 -0.2783
O 2.0361 -0.5838 2.2480
H 0.9552 1.5884 1.6860
C 0.2892 1.2069 0.9242
H -2.7391 0.8143 0.2023
C -1.2579 0.4166 -1.3151
H 1.8294 -2.4392 -0.3223
C -0.9114 1.7667 0.7608
O 2.0852 -2.1977 0.5713
C 0.7883 0.0301 0.1287
H 2.5930 -1.2438 2.6679
B 1.6598 -0.9789 1.0020
H -1.2011 2.5857 1.4070
SMILES: N#C[C@@H]1CCC=C[C@H]1B(O)O